# Reaction enthalpies from bond strengths (computed, gas phase, 298.15 K, bond dissociation enthalpies in kcal/mol, machine-learned potential, ±0.5 kcal/mol)

C=CCCCCl + OO → C=CCO + OCCCl: ΔH -48.9 kcal/mol
  broken: C-C in C=CCCCCl 75.1, O-O in OO 50.1
  formed: C-O in C=CCO 79.2, C-O in OCCCl 94.9

CC(=O)NC(C)(C)CC#N + Cl → CC(C)(Cl)CC#N + CC(N)=O: ΔH 2.8 kcal/mol
  broken: C-N in CC(=O)NC(C)(C)CC#N 96.1, Cl-H in Cl 103.0
  formed: C-Cl in CC(C)(Cl)CC#N 84.7, N-H in CC(N)=O 111.6